Computed positions (Å), a relaxed molecule. Atoms in the order of the SMILES, hydrogens last

F/C=C/c1cccc(Oc2ccccc2)c1

{"atoms": ["F", "C", "C", "C", "C", "C", "C", "C", "O", "C", "C", "C", "C", "C", "C", "C", "H", "H", "H", "H", "H", "H", "H", "H", "H", "H", "H"],
 "positions": [[3.21, -2.664, -2.161], [2.251, -1.812, -1.767], [1.852, -0.821, -2.557], [0.817, 0.156, -2.203], [0.226, 0.912, -3.215], [-0.765, 1.841, -2.912], [-1.185, 2.023, -1.604], [-0.59, 1.272, -0.594], [-1.002, 1.546, 0.688], [-0.841, 0.564, 1.644], [-1.402, -0.697, 1.475], [-1.266, -1.639, 2.486], [-0.582, -1.323, 3.657], [-0.038, -0.054, 3.816], [-0.163, 0.895, 2.807], [0.41, 0.356, -0.878], [1.875, -2.045, -0.782], [2.305, -0.741, -3.536], [0.541, 0.771, -4.24], [-1.217, 2.423, -3.704], [-1.952, 2.739, -1.345], [-1.935, -0.928, 0.564], [-1.7, -2.621, 2.362], [-0.478, -2.061, 4.44], [0.49, 0.2, 4.724], [0.255, 1.887, 2.908], [0.883, -0.182, -0.07]]}

Double bond: C2=C3
Aromatic bonds: C4:C5, C4:C16, C5:C6, C6:C7, C7:C8, C8:C16, C10:C11, C10:C15, C11:C12, C12:C13, C13:C14, C14:C15